**Calculated vibrations of CNC(=S)Nc1ccc(N)cc1, C8H11N3S (isolated molecules, harmonic)**

Harmonic vibrations (cm^-1): 30, 35, 72, 115, 157, 173, 252, 280, 287, 326, 362, 409, 423, 426, 466, 508, 547, 598, 604, 641, 655, 721, 795, 805, 830, 856, 872, 958, 974, 1032, 1083, 1090, 1142, 1162, 1187, 1196, 1252, 1266, 1309, 1322, 1349, 1376, 1456, 1475, 1482, 1517, 1532, 1561, 1581, 1631, 1657, 1676, 3049, 3121, 3145, 3176, 3177, 3196, 3198, 3573, 3617, 3633, 3676
Zero-point energy: 5.088 eV
Entropy at 298.15 K (vibrations below 60 cm^-1 counted as 60): 458.4 J/(mol K)
Rotational constants (GHz): 2.134, 0.378, 0.350